Isomers (computed, gas phase, 298.15 K):

C15H15NO3 (±0.8 kcal/mol)

isomer: ΔH relative to the lowest isomer listed (kcal/mol)
COc1cc(O)c(Cc2ccccc2)c(C(N)=O)c1: 0.0
O=C(O[C@@H]1CCNCO1)c1cccc2ccccc12: 2.8
CC(=O)c1cccc([C@@H](O)c2cccc(CO)c2)n1: 11.1

C9H18BrN5 (±0.2 kcal/mol)

C#C[C@@]1(NN)CCNC[C@@]1(Br)N(C)CN: 0.0
C#C[C@@]1(NN)CCNC[C@]1(Br)N(C)CN: 2.9

C6H9N (±0.17 kcal/mol)

C#CC/C=C(/C)N: 0.0
C#CC/C=C(\C)N: 2.5

C14H23N3O3 (±0.3 kcal/mol)

COc1ncc(OC(=O)[C@@H]2C[C@H](C)CCCN[C@@H]2C)[nH]1: 0.0
COc1ncc(OC(=O)[C@@H]2C[C@H](C)CCCN[C@H]2C)[nH]1: 0.1
COc1ncc(OC(=O)[C@@H]2C[C@@H](C)CCCN[C@@H]2C)[nH]1: 0.8
COc1ncc(OC(=O)[C@@H]2C[C@@H](C)CCCN[C@H]2C)[nH]1: 1.1

C11H13BN4O5S (±0.3 kcal/mol)

CCOB(O)/C=C(\COc1ccc(S)nn1)Oc1conn1: 0.0
CCOB(O)/C=C(/COc1ccc(S)nn1)Oc1conn1: 2.2

C7H10O3 (±0.5 kcal/mol)

CCC(=O)/C=C/CC(=O)O: 0.0
C/C=C/C(=O)OCC(C)=O: 8.6

C7H8N2S (±0.5 kcal/mol)

Sc1ccc2c(n1)NCC2: 0.0
c1ncc2c(n1)SCCC2: 0.7
C=Cc1ccc(SC)nn1: 38.8

C11H22N4OS (±0.3 kcal/mol)

O=C(N[C@@H]1CCCNNC1)[C@@H]1CCNCSC1: 0.0
O=C(N[C@@H]1CCCNNC1)[C@H]1CCNCSC1: 1.2